Computed conformers of O=C(c1cnccc1Cl)[C@H]1C[C@@H]2CCC[C@H]2O1 (isolated molecules, atoms numbered as in the SMILES, hydrogens last, machine-learned potential, ±0.004 eV):

{"conformer": "1", "shape": "O1-C2-C3-C4 -44°; O1-C2-C10-C11 30°", "delta_e_ev": 0.000}
{"conformer": "2", "shape": "O1-C2-C3-C4 -43°; O1-C2-C10-C11 30°", "delta_e_ev": 0.000}
{"conformer": "3", "shape": "O1-C2-C3-C4 139°; O1-C2-C10-C11 30°", "delta_e_ev": 0.034}
{"conformer": "4", "shape": "O1-C2-C3-C4 127°; O1-C2-C10-C11 54°", "delta_e_ev": 0.044}